Bond dissociation enthalpy by substituent, calculated (isolated molecules, 298.15 K, machine-learned potential, ±0.5 kcal/mol):

substituent: molecule; product; bond dissociation enthalpy (kcal/mol)
- vinyl: C=CCC(=O)OCOC; [CH2]C=C + COCO[C]=O; 77.1
- cyano: COCOC(=O)CC#N; COCO[C]=O + [CH2]C#N; 82.0
- methylthio: COCOC(=O)CSC; COCO[C]=O + [CH2]SC; 84.3
- methoxy: COCOC(=O)COC; COCO[C]=O + [CH2]OC; 85.9
- carboxy: COCOC(=O)CC(=O)O; COCO[C]=O + [CH2]C(=O)O; 86.1
- nitro: COCOC(=O)C[N+](=O)[O-]; COCO[C]=O + [CH2][N+](=O)[O-]; 87.5
- bromo: COCOC(=O)CBr; COCO[C]=O + [CH2]Br; 88.3
- oxiranyl: COCOC(=O)CC1CO1; COCO[C]=O + [CH2]C1CO1; 89.2
- cyclopropyl: COCOC(=O)CC1CC1; COCO[C]=O + [CH2]C1CC1; 89.3
- acetoxy: COCOC(=O)COC(C)=O; COCO[C]=O + [CH2]OC(C)=O; 89.4
- hydroxy: COCOC(=O)CO; COCO[C]=O + [CH2]O; 89.7
- fluoro: COCOC(=O)CF; COCO[C]=O + [CH2]F; 89.7
- methyl: CCC(=O)OCOC; [CH2]C + COCO[C]=O; 92.4
- isopropyl: COCOC(=O)CC(C)C; COCO[C]=O + [CH2]C(C)C; 92.5
- H: COCOC(C)=O; COCO[C]=O + [CH3]; 92.7
- tert-butyl: COCOC(=O)CC(C)(C)C; COCO[C]=O + [CH2]C(C)(C)C; 92.9
- dimethoxyphosphoryl: COCOC(=O)CP(=O)(OC)OC; COCO[C]=O + [CH2]P(=O)(OC)OC; 93.3
- methylsulfonyl: COCOC(=O)CS(C)(=O)=O; COCO[C]=O + [CH2]S(C)(=O)=O; 93.7
- aminomethyl: COCOC(=O)CCN; COCO[C]=O + [CH2]CN; 94.1
- hydroxymethyl: COCOC(=O)CCO; COCO[C]=O + [CH2]CO; 94.8